Computed tautomeric equilibria (isolated molecules, 298.15 K, ±0.3 to 0.7 kcal/mol):

tautomer A,tautomer B,ΔH (A to B) (kcal/mol),ΔG (A to B) (kcal/mol),B at equilibrium (%)
CB(C)CC=C(O)O,CB(C)CCC(=O)O,-29.2,-26.5,>99
CCc1cccc(CC=[N+]([O-])O)c1,CCc1cccc(CC[N+](=O)[O-])c1,-12.2,-11.9,>99
CN(CS(C)(=O)=O)C(O)=CS(C)(=O)=O,CN(CS(C)(=O)=O)C(=O)CS(C)(=O)=O,-13.0,-13.4,>99
CS(=O)C(Cl)CC=[N+]([O-])O,CS(=O)C(Cl)CC[N+](=O)[O-],-11.0,-11.0,>99
O=NCC1(Cl)CO1,ON=CC1(Cl)CO1,-14.6,-14.2,>99
C=C(O)c1cccc(CCCC)c1,CCCCc1cccc(C(C)=O)c1,-12.5,-13.1,>99
C=C(O)Nc1ccccc1C(C)C,CC(=O)Nc1ccccc1C(C)C,-23.4,-23.8,>99
CC(O)=Nc1ccccc1C(C)C,CC(=O)Nc1ccccc1C(C)C,-8.1,-8.5,>99
CC(N=O)OC(F)(F)F,CC(=NO)OC(F)(F)F,-16.3,-16.8,>99
C#CC1=CC=CC(C(=O)OC(F)(F)F)C1=S,C#Cc1cccc(C(=O)OC(F)(F)F)c1S,-30.9,-30.4,>99
C#CC1C=CC=C(C(=O)OC(F)(F)F)C1=S,C#Cc1cccc(C(=O)OC(F)(F)F)c1S,-35.3,-34.6,>99
CSCOC(O)=C(N)Cl,CSCOC(=O)C(N)Cl,-26.2,-26.1,>99
CSCOC(O)C(=N)Cl,CSCOC(=O)C(N)Cl,-18.0,-18.2,>99
C=C(O)OCS(C)=O,CC(=O)OCS(C)=O,-20.9,-22.4,>99
NC(O)=C1CCC(F)CC1,NC(=O)C1CCC(F)CC1,-24.1,-24.7,>99
N=C(O)C1CCC(F)CC1,NC(=O)C1CCC(F)CC1,-12.5,-13.3,>99